# Enthalpies of homolysis (computed, isolated molecules, 298.15 K, some bonds left out, ±2 kJ/mol)

## c1ccc(-c2cccc3cc[nH]c23)cc1

bond,radicals formed,enthalpy of homolysis (kJ/mol)
N-H,C1=Cc2cccc(-c3ccccc3)c2[N]1 + [H],389.2
C-H,[c]1ccccc1-c1cccc2cc[nH]c12 + [H],466.9
C-H,[c]1cccc(-c2cccc3cc[nH]c23)c1 + [H],470.5
C-H,[c]1ccc(-c2cccc3cc[nH]c23)cc1 + [H],472.4
C-H,[c]1cc(-c2ccccc2)c2[nH]ccc2c1 + [H],472.8
C-H,[c]1ccc2cc[nH]c2c1-c1ccccc1 + [H],473.6
C-H,[c]1ccc(-c2ccccc2)c2[nH]ccc12 + [H],473.8
C-H,[c]1cc2cccc(-c3ccccc3)c2[nH]1 + [H],498.0
C-C,[c]1ccccc1 + [c]1cccc2cc[nH]c12,500.2
C-H,[c]1c[nH]c2c(-c3ccccc3)cccc12 + [H],501.5

## NC1CCCC(c2ccccc2)C1

bond,radicals formed,enthalpy of homolysis (kJ/mol)
C-N,[NH2] + [CH]1CCCC(c2ccccc2)C1,362.7
C-H,NC1CCC[C](c2ccccc2)C1 + [H],370.9
C-H,N[C]1CCCC(c2ccccc2)C1 + [H],381.4
C-H,NC1C[CH]CC(c2ccccc2)C1 + [H],414.5
C-H,NC1CC[CH]C(c2ccccc2)C1 + [H],414.8
C-H,NC1[CH]C(c2ccccc2)CCC1 + [H],417.0
C-H,NC1[CH]CCC(c2ccccc2)C1 + [H],417.1
N-H,[NH]C1CCCC(c2ccccc2)C1 + [H],420.7
C-C,NC1C[CH]CCC1 + [c]1ccccc1,426.2
C-H,NC1CCCC(c2[c]cccc2)C1 + [H],468.9
C-H,NC1CCCC(c2c[c]ccc2)C1 + [H],470.1
C-H,NC1CCCC(c2cc[c]cc2)C1 + [H],472.2

## C=C(COC=CCF)C1CCC1

bond,radicals formed,enthalpy of homolysis (kJ/mol)
C-O,[CH2]C(=C)C1CCC1 + [O]C=CCF,216.4
C-H,C=C([CH]OC=CCF)C1CCC1 + [H],357.3
C-H,C=C(COC=C[CH]F)C1CCC1 + [H],357.8
C-H,C=C(COC=CCF)[C]1CCC1 + [H],358.2
C-F,[CH2]C=COCC(=C)C1CCC1 + [F],405.8
C-C,C=[C]C1CCC1 + [CH2]OC=CCF,406.0
C-H,C=C(COC=CCF)C1C[CH]C1 + [H],421.0
C-H,C=C(COC=CCF)C1[CH]CC1 + [H],425.5
C-C,C=[C]COC=CCF + [CH]1CCC1,426.3
C-O,C=C(C[O])C1CCC1 + [CH]=CCF,426.8
C-C,[CH]=COCC(=C)C1CCC1 + [CH2]F,440.5
C-H,C=C(CO[C]=CCF)C1CCC1 + [H],456.7
C-H,C=C(COC=[C]CF)C1CCC1 + [H],466.5
C-H,[CH]=C(COC=CCF)C1CCC1 + [H],470.3

## CS(=O)N=CC=CC(C)(C)C

bond,radicals formed,enthalpy of homolysis (kJ/mol)
N-S,C[S]=O + CC(C)(C)C=CC=[N],209.1
C-S,[CH3] + CC(C)(C)C=CC=N[S]=O,217.6
C-C,C[C](C)C=CC=NS(C)=O + [CH3],303.7
C-C,[CH]=CC=NS(C)=O + C[C](C)C,420.7
C-H,CS(=O)N=[C]C=CC(C)(C)C + [H],428.4
C-H,[CH2]C(C)(C)C=CC=NS(C)=O + [H],430.7
C-H,[CH2]S(=O)N=CC=CC(C)(C)C + [H],431.6
C-H,CS(=O)N=C[C]=CC(C)(C)C + [H],439.3
C-H,CS(=O)N=CC=[C]C(C)(C)C + [H],456.3

## C#CCOC(=O)CSC

bond,radicals formed,enthalpy of homolysis (kJ/mol)
C-S,C#CCOC([CH2])=O + C[S],285.1
C-O,C#C[CH2] + CSCC([O])=O,300.0
C-S,C#CCOC(=O)C[S] + [CH3],314.8
C-C,C#CCO[C]=O + [CH2]SC,356.5
C-H,C#CCOC(=O)[CH]SC + [H],358.2
C-H,C#C[CH]OC(=O)CSC + [H],366.2
C-H,C#CCOC(=O)CS[CH2] + [H],396.8
C-O,C#CC[O] + CSC[C]=O,415.4
C-C,[C]#C + [CH2]OC(=O)CSC,506.2
C-H,[C]#CCOC(=O)CSC + [H],559.1

## C1Cc2nnsc2CO1

bond,radicals formed,enthalpy of homolysis (kJ/mol)
C-H,[CH]1OCCc2nnsc21 + [H],341.0
C-H,[CH]1COCc2snnc21 + [H],380.5
C-H,[CH]1Cc2nnsc2CO1 + [H],407.5

## CC(=O)c1ccc(C(C)=O)cc1

bond,radicals formed,enthalpy of homolysis (kJ/mol)
C-C,[CH3] + CC(=O)c1ccc([C]=O)cc1,357.6
C-H,[CH2]C(=O)c1ccc(C(C)=O)cc1 + [H],404.0
C-C,C[C]=O + CC(=O)c1cc[c]cc1,407.8
C-H,CC(=O)c1[c]cc(C(C)=O)cc1 + [H],467.9

## C#CC1CN(C)CCO1

bond,radicals formed,enthalpy of homolysis (kJ/mol)
C-N,C#CC1C[N]CCO1 + [CH3],337.7
C-H,C#C[C]1CN(C)CCO1 + [H],362.4
C-H,C#CC1CN(C)[CH]CO1 + [H],390.4
C-H,C#CC1CN([CH2])CCO1 + [H],390.8
C-H,C#CC1[CH]N(C)CCO1 + [H],391.3
C-H,C#CC1CN(C)C[CH]O1 + [H],407.7
C-C,[C]#C + CN1C[CH]OCC1,504.7
C-H,[C]#CC1CN(C)CCO1 + [H],558.0